## Reaction enthalpies from bond strengths (calculated, isolated molecules, 298.15 K, bond dissociation enthalpies in kJ/mol, ±2 kJ/mol)

CC(=O)NC=CCCN + water (O) -> CC(=O)NO + C=CCCN: ΔH 208.4 kJ/mol
  broken: N-C in CC(=O)NC=CCCN 471.0, O-H in water (O) 496.4
  formed: N-O in CC(=O)NO 294.1, C-H in C=CCCN 464.9

CCC(=O)N(C)COC(C)=O + hydrogen sulfide (S) -> CCC(=O)N(C)CS + acetic acid (CC(=O)O): ΔH -15.0 kJ/mol
  broken: C-O in CCC(=O)N(C)COC(C)=O 346.7, S-H in hydrogen sulfide (S) 380.5
  formed: C-S in CCC(=O)N(C)CS 284.9, O-H in acetic acid (CC(=O)O) 457.3

CC(=O)NCC(CN)OC(C)=O + chlorine (ClCl) -> CC(=O)OCl + CC(=O)NCC(Cl)CN: ΔH 60.0 kJ/mol
  broken: O-C in CC(=O)NCC(CN)OC(C)=O 387.3, Cl-Cl in chlorine (ClCl) 242.0
  formed: O-Cl in CC(=O)OCl 196.7, C-Cl in CC(=O)NCC(Cl)CN 372.6